A distorted molecule, calculated positions (Å) and forces (kJ/mol/Å, ±0.9). Atoms in the order of the SMILES, hydrogens last

F/C=C\C=N\c1cccs1

Energy above the relaxed shape: 67.9 kJ/mol

atom  x (Å)   y (Å)   z (Å)   Fx (kJ/mol/Å)  Fy (kJ/mol/Å)  Fz (kJ/mol/Å)
F1    -3.528  -1.413  0.673   -1.7           1.4            -1.0
C2    -2.657  -2.216  1.297   1.8            -2.7           2.0
C3    -1.342  -2.018  1.218   -0.3           5.4            -0.3
C4    -0.734  -0.937  0.469   3.5            -7.1           3.8
N5    0.542   -0.810  0.458   15.0           -14.0          -5.6
C6    1.083   0.279   -0.220  -184.2         176.1          23.1
C7    0.464   1.575   -0.412  998.1          -360.0         -346.0
C8    1.494   2.358   -1.161  -175.9         -22.8          91.3
C9    2.669   1.718   -1.443  -52.9          2.4            21.0
S10   2.685   0.119   -0.836  -46.2          14.1           15.1
H11   -3.140  -3.007  1.848   -0.6           0.1            -0.7
H12   -0.689  -2.696  1.747   0.3            -1.4           0.3
H13   -1.391  -0.259  -0.076  0.1            0.6            -2.6
H14   -0.386  1.864   -0.102  -567.8         194.6          209.8
H15   1.293   3.379   -1.443  14.9           8.9            -10.2
H16   3.522   2.104   -1.975  -4.1           4.5            -0.1